# Conformers (computed, gas phase, atoms numbered as in the SMILES, hydrogens last, ±0.004 eV)

## C=C[C@H]([C@H](N[C@@H]1CCCCO1)C(C)=O)[Si](C)(C)c1c[nH]cn1

conformer: shape | energy above the lowest (eV)
1: C1-C2-C3-C4 -111°; C2-C3-C4-N5 -175°; C3-C4-N5-C6 159°; C4-N5-C6-C7 175°; C3-C4-C12-C13 -108°; N5 on C6 equatorial | 0.000
2: C1-C2-C3-C4 75°; C2-C3-C4-N5 61°; C3-C4-N5-C6 149°; C4-N5-C6-C7 -179°; C3-C4-C12-C13 107°; N5 on C6 equatorial | 0.216
3: C1-C2-C3-C4 -129°; C2-C3-C4-N5 -95°; C3-C4-N5-C6 171°; C4-N5-C6-C7 -173°; C3-C4-C12-C13 73°; N5 on C6 equatorial | 0.245
4: C1-C2-C3-C4 -115°; C2-C3-C4-N5 53°; C3-C4-N5-C6 90°; C4-N5-C6-C7 69°; C3-C4-C12-C13 -163° | 0.250
5: C1-C2-C3-C4 -130°; C2-C3-C4-N5 -174°; C3-C4-N5-C6 -178°; C4-N5-C6-C7 -59°; C3-C4-C12-C13 68° | 0.264

## C=C[C@H]([C@@H](N[C@@H]1CCCCO1)C(C)=O)[Si](C)(C)c1c[nH]cn1

1: C1-C2-C3-C4 -128°; C2-C3-C4-N5 -56°; C3-C4-N5-C6 -157°; C4-N5-C6-C7 -176°; C3-C4-C12-C13 -99°; N5 on C6 equatorial; hydrogen bond N5-H···N22 2.07 Å | 0.000
2: C1-C2-C3-C4 -133°; C2-C3-C4-N5 -62°; C3-C4-N5-C6 -150°; C4-N5-C6-C7 77°; C3-C4-C12-C13 71°; N5 on C6 equatorial; hydrogen bond N5-H···O14 2.20 Å | 0.093
3: C1-C2-C3-C4 -137°; C2-C3-C4-N5 -61°; C3-C4-N5-C6 -178°; C4-N5-C6-C7 41°; C3-C4-C12-C13 -72°; N5 on C6 equatorial | 0.296

## NC[C@@H]1C=C[C@H](c2ccc(C(F)(F)F)cc2)C=C1

1: H19-N1-C2-C3 58°; N1-C2-C3-C4 62°; C5-C6-C7-C8 -63°; C9-C10-C11-F12 -31° | 0.000
2: H19-N1-C2-C3 -166°; N1-C2-C3-C4 -62°; C5-C6-C7-C8 -63°; C9-C10-C11-F12 148° | 0.039
3: H19-N1-C2-C3 -72°; N1-C2-C3-C4 -63°; C5-C6-C7-C8 122°; C9-C10-C11-F12 -148° | 0.042
4: H19-N1-C2-C3 63°; N1-C2-C3-C4 -61°; C5-C6-C7-C8 -63°; C9-C10-C11-F12 147° | 0.048

## NC[C@@H]1C=C[C@@H](c2ccc(C(F)(F)F)cc2)C=C1

1: H19-N1-C2-C3 -58°; N1-C2-C3-C4 62°; C5-C6-C7-C8 -118°; C9-C10-C11-F12 31° | 0.000
2: H19-N1-C2-C3 169°; N1-C2-C3-C4 -64°; C5-C6-C7-C8 -119°; C9-C10-C11-F12 31° | 0.052
3: H19-N1-C2-C3 55°; N1-C2-C3-C4 -174°; C5-C6-C7-C8 62°; C9-C10-C11-F12 151° | 0.058

## Clc1ccccc1C1CC1

1: C6-C7-C8-C9 -99° | 0.000
2: C6-C7-C8-C9 -142° | 0.105

## NC(=O)COC(=O)[C@H](O)CO

1: H12-N1-C2-O3 175°; N1-C2-C4-O5 -2°; C2-C4-O5-C6 89°; C4-O5-C6-O7 3°; O5-C6-C8-O9 170°; hydrogen bond N1-H···O11 2.07 Å; hydrogen bond O9-H···O7 2.06 Å | 0.000
2: H12-N1-C2-O3 6°; N1-C2-C4-O5 169°; C2-C4-O5-C6 -69°; C4-O5-C6-O7 -10°; O5-C6-C8-O9 28°; hydrogen bond O9-H···O11 2.22 Å; hydrogen bond O11-H···O3 1.92 Å | 0.094
3: H12-N1-C2-O3 -3°; N1-C2-C4-O5 61°; C2-C4-O5-C6 -89°; C4-O5-C6-O7 6°; O5-C6-C8-O9 178°; hydrogen bond N1-H···O7 2.10 Å; hydrogen bond O9-H···O7 2.05 Å | 0.172
4: H12-N1-C2-O3 162°; N1-C2-C4-O5 164°; C2-C4-O5-C6 -69°; C4-O5-C6-O7 -5°; O5-C6-C8-O9 175°; hydrogen bond O9-H···O7 2.06 Å | 0.188